# Reaction enthalpies from bond strengths (calculated, gas phase, 298.15 K, bond dissociation enthalpies in kJ/mol, from a machine-learned potential, ±2 kJ/mol)

CC=CC(=O)Cc1ccc(OC)cc1 + [H][H] -> C=CC + COc1ccc(CC=O)cc1: ΔH 2.6 kJ/mol
  broken: C-C in CC=CC(=O)Cc1ccc(OC)cc1 406.7, H-H in [H][H] 435.4
  formed: C-H in C=CC 465.2, C-H in COc1ccc(CC=O)cc1 374.3

NC(=O)CC(N)CC1CC1 + Br -> NBr + NC(CC=O)CC1CC1: ΔH 193.2 kJ/mol
  broken: N-C in NC(=O)CC(N)CC1CC1 420.8, Br-H in Br 364.7
  formed: N-Br in NBr 217.8, C-H in NC(CC=O)CC1CC1 374.5